## Calculated geometry and vibrations of NC(=O)[C@@H]1CCCSC1, C6H11NOS (gas phase, Å, at the energy minimum)

20
NC(=O)[C@@H]1CCCSC1 C6H11NOS
N -0.564 2.560 1.581
C -0.938 1.691 0.605
O -1.890 1.902 -0.122
C -0.101 0.430 0.491
C 0.489 0.345 -0.919
C 1.338 -0.903 -1.137
C 0.552 -2.187 -0.924
S -0.085 -2.328 0.760
C -0.996 -0.772 0.794
H 0.238 2.394 2.156
H -1.080 3.414 1.683
H 0.711 0.448 1.223
H 1.090 1.236 -1.110
H -0.340 0.363 -1.629
H 2.196 -0.894 -0.461
H 1.728 -0.892 -2.158
H -0.286 -2.244 -1.622
H 1.179 -3.063 -1.079
H -1.426 -0.696 1.793
H -1.816 -0.803 0.076

Frequencies (harmonic, cm-1): 26, 110, 154, 176, 190, 265, 291, 352, 354, 459, 503, 586, 624, 690, 730, 805, 809, 843, 880, 906, 961, 993, 1065, 1077, 1096, 1104, 1120, 1211, 1229, 1260, 1294, 1302, 1326, 1353, 1381, 1387, 1425, 1470, 1472, 1486, 1501, 1626, 1760, 3030, 3035, 3039, 3040, 3054, 3075, 3088, 3110, 3111, 3609, 3754
Zero-point energy: 4.624 eV
Entropy at 298.15 K (vibrations below 60 cm^-1 counted as 60): 399.2 J/(mol K)
Rotational constants (GHz): 2.618, 0.878, 0.770